Vibrations, calculated (isolated molecules, harmonic)

C=C[C@@H](O/C=C/B(O)O)C(=C)C, C8H13BO3

Frequencies (harmonic, cm-1): 41, 46, 59, 83, 91, 144, 165, 182, 218, 232, 265, 331, 376, 404, 420, 470, 498, 523, 552, 575, 631, 664, 674, 730, 832, 839, 887, 915, 945, 947, 994, 1002, 1008, 1012, 1016, 1035, 1047, 1070, 1175, 1194, 1274, 1302, 1318, 1319, 1333, 1373, 1404, 1414, 1417, 1452, 1464, 1487, 1497, 1658, 1695, 1705, 3038, 3042, 3102, 3133, 3139, 3147, 3170, 3179, 3198, 3229, 3241, 3868, 3900
Zero-point energy: 537 kJ/mol
Entropy at 298.15 K (vibrations below 60 cm^-1 counted as 60): 489.5 J/(mol K)
Rotational constants (GHz): 1.517, 0.453, 0.418

C=C[C@@H](O/C=C\B(O)O)C1CC1, C8H13BO3

Frequencies (harmonic, cm-1): 24, 50, 75, 87, 94, 110, 175, 221, 288, 314, 318, 324, 404, 437, 463, 564, 579, 663, 669, 689, 709, 784, 793, 805, 828, 855, 923, 950, 954, 968, 992, 1018, 1032, 1047, 1062, 1084, 1095, 1104, 1137, 1162, 1177, 1208, 1234, 1250, 1308, 1329, 1338, 1369, 1420, 1421, 1466, 1468, 1474, 1521, 1673, 1692, 3019, 3143, 3151, 3154, 3162, 3165, 3173, 3194, 3236, 3239, 3249, 3806, 3858
Zero-point energy: 543 kJ/mol
Entropy at 298.15 K (vibrations below 60 cm^-1 counted as 60): 473.6 J/(mol K)
Rotational constants (GHz): 1.360, 0.561, 0.427

C=C[C@@H](O/C=C/B(O)O)OC(F)(F)F, C6H8BF3O4

Frequencies (harmonic, cm-1): 16, 31, 40, 78, 94, 100, 118, 186, 205, 241, 288, 323, 349, 374, 427, 461, 503, 513, 536, 556, 576, 640, 650, 662, 687, 762, 849, 862, 906, 967, 978, 982, 1009, 1012, 1017, 1035, 1061, 1103, 1200, 1210, 1242, 1280, 1309, 1317, 1363, 1392, 1407, 1416, 1424, 1458, 1686, 1702, 3098, 3155, 3162, 3190, 3200, 3257, 3868, 3900
Zero-point energy: 403 kJ/mol
Entropy at 298.15 K (vibrations below 60 cm^-1 counted as 60): 505.4 J/(mol K)
Rotational constants (GHz): 0.997, 0.350, 0.297

C=C[C@@H](O/C=C/B(O)O)P(C)C, C7H14BO3P

Frequencies (harmonic, cm-1): 35, 40, 44, 64, 90, 136, 161, 172, 177, 203, 209, 225, 253, 298, 340, 385, 413, 456, 499, 525, 553, 576, 622, 663, 690, 731, 790, 832, 839, 882, 898, 910, 924, 934, 973, 1000, 1010, 1012, 1021, 1036, 1151, 1173, 1235, 1268, 1308, 1312, 1323, 1330, 1372, 1404, 1416, 1453, 1464, 1472, 1476, 1485, 1657, 1682, 3020, 3036, 3037, 3123, 3126, 3132, 3134, 3145, 3166, 3174, 3196, 3241, 3867, 3898
Zero-point energy: 550 kJ/mol
Entropy at 298.15 K (vibrations below 60 cm^-1 counted as 60): 519.2 J/(mol K)
Rotational constants (GHz): 1.431, 0.365, 0.322

C=C[C@@H](O/C=C\B(O)O)P(C)C, C7H14BO3P

Frequencies (harmonic, cm-1): 26, 43, 59, 66, 84, 103, 162, 164, 191, 201, 236, 254, 294, 302, 315, 358, 392, 434, 500, 565, 623, 665, 683, 689, 696, 731, 785, 793, 815, 838, 892, 910, 942, 949, 968, 970, 1013, 1022, 1034, 1090, 1113, 1153, 1238, 1250, 1312, 1318, 1323, 1334, 1348, 1420, 1459, 1465, 1466, 1468, 1476, 1482, 1668, 1687, 3018, 3037, 3039, 3124, 3126, 3131, 3132, 3145, 3161, 3162, 3193, 3241, 3796, 3857
Zero-point energy: 550 kJ/mol
Entropy at 298.15 K (vibrations below 60 cm^-1 counted as 60): 517.4 J/(mol K)
Rotational constants (GHz): 1.135, 0.473, 0.377